# Computed reaction energies (gas phase, 298.15 K, ±0.6 kcal/mol)

{"reaction": "N#CCC1COOO1 + ClCl -> N#CCC1OOOC1Cl + Cl", "type": "chlorination of a saturated carbon", "reaction_enthalpy_kcal_per_mol": -28.1, "delta_g_kcal_per_mol": -27.5}
{"reaction": "N#CCC1COOO1 + O -> NC(=O)CC1COOO1", "type": "addition of water to the C≡N bond", "reaction_enthalpy_kcal_per_mol": -19.6, "delta_g_kcal_per_mol": -7.6}